Electron affinities of radicals, computed (isolated molecules, 298.15 K, ±3 kJ/mol)

radical	anion	electron affinity (kJ/mol)
[C]#CC(=N)Cc1ccc(C(F)(F)F)cc1	[C-]#CC(=N)Cc1ccc(C(F)(F)F)cc1	374.0